Reaction enthalpies from bond strengths (calculated, gas phase, 298.15 K, bond dissociation enthalpies in kJ/mol, ±3 kJ/mol)

OCC1CCCC1 + ClCl → Cl + OCC1(Cl)CCCC1: ΔH -149 kJ/mol
  broken: H-C in OCC1CCCC1 398, Cl-Cl in ClCl 242
  formed: H-Cl in Cl 431, C-Cl in OCC1(Cl)CCCC1 358

CC(=O)Nc1ccc(-c2ccc(C)cc2)cc1 + ClCl → CC(=O)Nc1ccc(Cl)cc1 + Cc1ccc(Cl)cc1: ΔH -73 kJ/mol
  broken: C-C in CC(=O)Nc1ccc(-c2ccc(C)cc2)cc1 499, Cl-Cl in ClCl 242
  formed: C-Cl in CC(=O)Nc1ccc(Cl)cc1 407, C-Cl in Cc1ccc(Cl)cc1 407

O=C1C(c2ccc([N+](=O)[O-])cc2)CCC1C1CC1 + Br → O=C1C(Br)CCC1c1ccc([N+](=O)[O-])cc1 + C1CC1: ΔH 31 kJ/mol
  broken: C-C in O=C1C(c2ccc([N+](=O)[O-])cc2)CCC1C1CC1 377, Br-H in Br 365
  formed: C-Br in O=C1C(Br)CCC1c1ccc([N+](=O)[O-])cc1 256, C-H in C1CC1 455